**Calculated geometry and vibrations (gas phase, Å, at the energy minimum)**

**O=[N+]([O-])CC(=S)C(F)(F)F, C3H2F3NO2S**

Frequencies (harmonic, cm-1): 25, 30, 71, 133, 215, 238, 292, 364, 413, 493, 545, 583, 613, 647, 743, 805, 918, 931, 1087, 1176, 1227, 1233, 1302, 1337, 1367, 1403, 1472, 1628, 3106, 3176
Zero-point energy: 1.709 eV
Entropy at 298.15 K (vibrations below 60 cm^-1 counted as 60): 411.0 J/(mol K)
Rotational constants (GHz): 1.585, 0.923, 0.729

12
C3H2F3NO2S
O 2.7072 0.5043 0.4920
N 1.6022 0.7516 0.0469
O 1.1006 1.8545 -0.0676
C 0.8165 -0.4394 -0.4421
C -0.6325 -0.0961 -0.6414
S -1.2835 0.2481 -2.0661
C -1.4615 -0.1797 0.6332
F -1.6605 -1.4726 0.9287
F -2.6359 0.4091 0.5389
F -0.7977 0.3613 1.6588
H 0.9684 -1.2174 0.3013
H 1.2768 -0.7238 -1.3827

**O=C(C[N+](=O)[O-])OP(=O)(O)O, C2H4NO7P**

Frequencies (harmonic, cm-1): 35, 42, 69, 84, 108, 209, 250, 261, 297, 359, 422, 443, 449, 461, 502, 588, 601, 691, 774, 836, 917, 951, 979, 982, 1018, 1064, 1110, 1218, 1224, 1368, 1388, 1409, 1451, 1631, 1819, 3112, 3184, 3752, 3851
Zero-point energy: 2.474 eV
Entropy at 298.15 K (vibrations below 60 cm^-1 counted as 60): 447.0 J/(mol K)
Rotational constants (GHz): 2.674, 0.466, 0.462

15
C2H4NO7P
O 0.7309 0.6352 1.0748
C -0.0660 0.4317 0.2047
C -1.1485 1.3846 -0.2330
N -0.9889 2.6722 0.4911
O -1.6819 2.8424 1.4786
O -0.1645 3.4492 0.0414
O -0.1279 -0.6913 -0.5371
P 0.7640 -1.9980 -0.0969
O 0.1803 -2.6981 1.0269
O 0.8177 -2.7582 -1.4618
O 2.2209 -1.4476 0.0045
H -2.1224 0.9725 0.0128
H -1.0624 1.5821 -1.2968
H 0.3627 -3.6033 -1.4046
H 2.2860 -0.7733 0.6953